Computed vibrations of c1nc(COc2nnco2)n[nH]1, C5H5N5O2 (isolated molecules, harmonic)

Vibrational wavenumbers, cm⁻¹: 34, 40, 83, 120, 188, 317, 333, 347, 506, 570, 647, 685, 726, 734, 742, 831, 862, 876, 954, 980, 985, 996, 1013, 1036, 1064, 1112, 1130, 1178, 1258, 1266, 1296, 1368, 1394, 1434, 1482, 1499, 1522, 1566, 1572, 1658, 3088, 3150, 3274, 3304, 3674
Zero-point energy: 3.279 eV
Entropy at 298.15 K (vibrations below 60 cm^-1 counted as 60): 409.3 J/(mol K)
Rotational constants (GHz): 4.221, 0.403, 0.394